Calculated binding of pairs of molecules (gas phase, best geometry found, against the relaxed molecules far apart, from a machine-learned potential, ±0.4 kJ/mol):

pair: energy gained on contact (kJ/mol) | closest contact
C1CS1 with c1ccsc1: 14.7 | H···C 2.73 Å
CC(C)(C)C=S with CN: 19.2 | H···H 2.33 Å
C[O-] with C1CCCCC1: 25.6 | O···H 2.06 Å
OCC[SiH3] with CO: 26.7 | H···O 1.87 Å
N with CNC(C)=O: 27.1 | N···H 2.09 Å
CC(O)(O)C=O with Oc1ccccc1: 31.7 | O···H 2.26 Å